# Computed conformers (isolated molecules, atoms numbered as in the SMILES, hydrogens last, machine-learned potential, ±0.4 kJ/mol)

## C=CN[C@@H](C=C)c1ccc(C#N)cc1

conformer: shape | ΔE (kJ/mol)
1: C1-C2-N3-C4 -8°; C2-N3-C4-C5 170°; N3-C4-C5-C6 123°; N3-C4-C7-C8 152° | 0.0
2: C1-C2-N3-C4 -18°; C2-N3-C4-C5 84°; N3-C4-C5-C6 5°; N3-C4-C7-C8 105° | 0.6
3: C1-C2-N3-C4 -146°; C2-N3-C4-C5 172°; N3-C4-C5-C6 -121°; N3-C4-C7-C8 149° | 3.2
4: C1-C2-N3-C4 144°; C2-N3-C4-C5 64°; N3-C4-C5-C6 -124°; N3-C4-C7-C8 -44° | 4.7
5: C1-C2-N3-C4 -144°; C2-N3-C4-C5 176°; N3-C4-C5-C6 12°; N3-C4-C7-C8 137° | 5.4

## N#Cc1ccc(/C=C/[C@@H]2C[C@H]2C#N)cc1

1: C5-C6-C7-C8 166°; C7-C8-C9-C10 -150° | 0.0
2: C5-C6-C7-C8 -4°; C7-C8-C9-C10 -22° | 3.5
3: C5-C6-C7-C8 8°; C7-C8-C9-C10 -20° | 3.8

## N#Cc1ccc(/C=C\[C@@H]2C[C@@H]2C#N)cc1

1: C5-C6-C7-C8 -43°; C7-C8-C9-C10 -159° | 0.0
2: C5-C6-C7-C8 145°; C7-C8-C9-C10 -49° | 4.1
3: C5-C6-C7-C8 -146°; C7-C8-C9-C10 130° | 5.3